Enthalpies of isomers, calculated (isolated molecules, 298.15 K):

**C10H12F2O (±0.6 kcal/mol)**

| isomer | enthalpy above the lowest of these (kcal/mol) |
| --- | --- |
| OCC[C@H](c1ccccc1)C(F)F | 0.0 |
| CCOc1ccc(C(F)F)c(C)c1 | 3.1 |
| COc1ccc(C[C@H](F)CF)cc1 | 13.3 |

**C9H19BN4O5 (±0.3 kcal/mol)**

| isomer | enthalpy above the lowest of these (kcal/mol) |
| --- | --- |
| O/N=C\O/N=C/CN[C@]1(NB(O)O)CCCOCC1 | 0.0 |
| O/N=C\O/N=C\CN[C@]1(NB(O)O)CCCOCC1 | 4.1 |
| O/N=C/O/N=C\CN[C@]1(NB(O)O)CCCOCC1 | 4.6 |
| O/N=C/O/N=C/CN[C@]1(NB(O)O)CCCOCC1 | 5.5 |

**C8H12O2S (±0.2 kcal/mol)**

| isomer | enthalpy above the lowest of these (kcal/mol) |
| --- | --- |
| C=C[C@H](S)C[C@H](C=C)C(=O)O | 0.0 |
| C=C[C@H](S)C[C@@H](C=C)C(=O)O | 0.5 |

**C11H12N4O5 (±0.3 kcal/mol)**

| isomer | enthalpy above the lowest of these (kcal/mol) |
| --- | --- |
| C=C[C@H]1O[C@@]1(C=O)/N=C/c1nc(C(=O)NCOC)no1 | 0.0 |
| C=C[C@H]1O[C@@]1(C=O)/N=C\c1nc(C(=O)NCOC)no1 | 0.6 |
| C=C[C@H]1O[C@]1(C=O)/N=C\c1nc(C(=O)NCOC)no1 | 2.8 |
| C=C[C@H]1O[C@]1(C=O)/N=C/c1nc(C(=O)NCOC)no1 | 3.5 |

**C10H12N2O2 (±0.6 kcal/mol)**

| isomer | enthalpy above the lowest of these (kcal/mol) |
| --- | --- |
| COc1ccc(C[C@](N)(O)C#N)cc1 | 0.0 |
| COC[C@](N)(C#N)Oc1ccccc1 | 14.7 |

**C7H11NO2S (±0.5 kcal/mol)**

| isomer | enthalpy above the lowest of these (kcal/mol) |
| --- | --- |
| CSCC(=O)/C=C\NC(C)=O | 0.0 |
| N[C@H](O)[C@@H](O)Cc1cccs1 | 6.3 |
| CS/C=C/C(=O)CNC(C)=O | 6.8 |
| CC(=O)N/C=C\C=C\[S@](C)=O | 31.7 |
| CC(=O)NC=C=CC[S@](C)=O | 46.1 |

**C14H15ClO2 (±0.3 kcal/mol)**

| isomer | enthalpy above the lowest of these (kcal/mol) |
| --- | --- |
| C=CO[C@H](/C=C/c1ccc(Cl)cc1)CC(C)=O | 0.0 |
| C=CO[C@H](/C=C\c1ccc(Cl)cc1)CC(C)=O | 4.0 |

**C5H9F2NO (±0.19 kcal/mol)**

| isomer | enthalpy above the lowest of these (kcal/mol) |
| --- | --- |
| COC/C=N/CC(F)F | 0.0 |
| COC/C=N\CC(F)F | 2.8 |